## Conformers (computed, isolated molecules, atoms numbered as in the SMILES, hydrogens last, machine-learned potential, ±0.1 kcal/mol)

### C=C(/C=C\O)CF

conformer  shape                                                  ΔE (kcal/mol)
1          C1-C2-C3-C4 -170°; C3-C4-O5-H12 15°; C1-C2-C6-F7 117°  0.00
2          C1-C2-C3-C4 45°; C3-C4-O5-H12 2°; C1-C2-C6-F7 5°       1.70
3          C1-C2-C3-C4 180°; C3-C4-O5-H12 -179°; C1-C2-C6-F7 0°   2.39
4          C1-C2-C3-C4 42°; C3-C4-O5-H12 4°; C1-C2-C6-F7 125°     2.48
5          C1-C2-C3-C4 170°; C3-C4-O5-H12 173°; C1-C2-C6-F7 115°  3.85

### CNC(=O)n1c(SCO)nc2c(SC)c(Cl)c(OCOC)cc21

conformer  shape                                                                                                                       ΔE (kcal/mol)
1          C1-N2-C3-O4 1°; N2-C3-N5-C6 27°; N5-C6-S7-C8 175°; C6-S7-C8-O9 64°; S7-C8-O9-H30 -72°; hydrogen bond O9-H···N10 2.04 Å      0.00
2          C1-N2-C3-O4 0°; N2-C3-N5-C6 27°; N5-C6-S7-C8 175°; C6-S7-C8-O9 64°; S7-C8-O9-H30 -72°; hydrogen bond O9-H···N10 2.05 Å      3.00
3          C1-N2-C3-O4 -5°; N2-C3-N5-C6 -153°; N5-C6-S7-C8 169°; C6-S7-C8-O9 68°; S7-C8-O9-H30 -67°; hydrogen bond O9-H···N10 2.06 Å   3.23
4          C1-N2-C3-O4 -1°; N2-C3-N5-C6 -22°; N5-C6-S7-C8 171°; C6-S7-C8-O9 68°; S7-C8-O9-H30 -68°; hydrogen bond O9-H···N10 2.04 Å    3.95
5          C1-N2-C3-O4 -6°; N2-C3-N5-C6 -154°; N5-C6-S7-C8 -177°; C6-S7-C8-O9 -63°; S7-C8-O9-H30 71°; hydrogen bond O9-H···N10 2.04 Å  4.58